**Conformers, calculated (gas phase, atoms numbered as in the SMILES, hydrogens last, from a machine-learned potential, ±0.004 eV)**

CS[C@H]1CC[C@@H](C(F)F)C1:

{"conformer": "1", "shape": "C1-S2-C3-C4 67°; C5-C6-C7-F8 -61°", "energy_above_the_lowest_ev": 0.000}
{"conformer": "2", "shape": "C1-S2-C3-C4 177°; C5-C6-C7-F8 179°", "energy_above_the_lowest_ev": 0.038}
{"conformer": "3", "shape": "C1-S2-C3-C4 -58°; C5-C6-C7-F8 177°", "energy_above_the_lowest_ev": 0.042}
{"conformer": "4", "shape": "C1-S2-C3-C4 66°; C5-C6-C7-F8 -180°", "energy_above_the_lowest_ev": 0.043}
{"conformer": "5", "shape": "C1-S2-C3-C4 -55°; C5-C6-C7-F8 179°", "energy_above_the_lowest_ev": 0.066}

CS[C@H]1CC[C@H](C2CC2)C1:

{"conformer": "1", "shape": "C1-S2-C3-C4 -180°; C5-C6-C7-C8 88°", "energy_above_the_lowest_ev": 0.000}
{"conformer": "2", "shape": "C1-S2-C3-C4 67°; C5-C6-C7-C8 154°", "energy_above_the_lowest_ev": 0.002}
{"conformer": "3", "shape": "C1-S2-C3-C4 179°; C5-C6-C7-C8 85°", "energy_above_the_lowest_ev": 0.010}
{"conformer": "4", "shape": "C1-S2-C3-C4 69°; C5-C6-C7-C8 156°", "energy_above_the_lowest_ev": 0.010}
{"conformer": "5", "shape": "C1-S2-C3-C4 -67°; C5-C6-C7-C8 87°", "energy_above_the_lowest_ev": 0.013}

CS[C@H]1CC[C@@H](C2CC2)C1:

{"conformer": "1", "shape": "C1-S2-C3-C4 176°; C5-C6-C7-C8 -156°", "energy_above_the_lowest_ev": 0.000}
{"conformer": "2", "shape": "C1-S2-C3-C4 66°; C5-C6-C7-C8 -87°", "energy_above_the_lowest_ev": 0.015}
{"conformer": "3", "shape": "C1-S2-C3-C4 -57°; C5-C6-C7-C8 -85°", "energy_above_the_lowest_ev": 0.023}
{"conformer": "4", "shape": "C1-S2-C3-C4 -58°; C5-C6-C7-C8 -87°", "energy_above_the_lowest_ev": 0.044}
{"conformer": "5", "shape": "C1-S2-C3-C4 177°; C5-C6-C7-C8 77°", "energy_above_the_lowest_ev": 0.045}